**Reaction thermochemistry, calculated (isolated molecules, 298.15 K, ±3 kJ/mol)**

| reaction | type | heat of reaction (kJ/mol) | Gibbs energy of reaction (kJ/mol) |
| --- | --- | --- | --- |
| COC(=O)CNC(=O)CCCl + Cl ⇌ CCC(=O)NCC(=O)OC + ClCl | reverse of the chlorination of a saturated carbon | 120 | 115 |